## Bonds broken and formed (computed, gas phase, 298.15 K, bond dissociation enthalpies in kJ/mol, ±1.8 kJ/mol)

Fc1nccs1 + hydrogen fluoride (F) -> Fc1csc(F)n1 + hydrogen ([H][H]): ΔH 85.0 kJ/mol
  broken: C-H in Fc1nccs1 481.5, F-H in hydrogen fluoride (F) 570.3
  formed: C-F in Fc1csc(F)n1 531.4, H-H in hydrogen ([H][H]) 435.4